(AlN)18 clusters by shape (machine-learned potential, ±0.4 kcal/mol), calculated

| shape | neighbours per atom | length × width × height (Å) | energy above the lowest of the shapes tried (kcal/mol) |
| --- | --- | --- | --- |
| stack of 3 rings of 12 atoms | 3.3 | 7.4 × 7.1 × 3.9 | 159.2 |
| hollow cage | 3.0 | 7.9 × 5.5 × 5.1 | 0.0 |
| stack of 6 rings of 6 atoms | 3.7 | 9.4 × 4.0 × 3.5 | 52.2 |
| block of 3 × 3 × 4 atoms | 4.2 | 5.9 × 4.1 × 4.1 | 93.4 |
| block of 2 × 3 × 6 atoms | 4.0 | 9.4 × 4.1 × 2.3 | 104.9 |

Lowest (Å):
36
Al18N18
N       0.237      1.852     -3.922
Al     -1.392      1.011     -3.756
Al     -0.194      2.521     -2.271
N      -1.931      1.968     -2.304
Al      1.584      0.715     -3.743
N      -1.701     -0.724     -3.937
Al     -0.161     -1.714     -3.756
N       1.498     -1.115     -3.923
N       0.758      2.619     -0.763
N       2.675      0.693     -2.285
Al      2.164      1.456     -0.761
Al     -2.350      1.145     -0.782
Al     -0.190      2.599      0.784
N      -1.900      1.964      0.773
Al     -2.081     -1.430     -2.289
N      -2.655     -0.653     -0.786
N      -0.733     -2.658     -2.308
Al      2.285     -1.089     -2.268
N       1.885     -1.972     -0.768
Al      0.176     -2.607     -0.778
N       2.640      0.645      0.791
Al      2.336     -1.153      0.788
N       0.719      2.650      2.314
Al      2.067      1.422      2.294
Al     -2.299      1.081      2.273
Al      0.147      1.706      3.762
N      -1.512      1.107      3.928
Al     -2.177     -1.464      0.766
N      -2.689     -0.701      2.291
N      -0.772     -2.627      0.769
N       1.917     -1.976      2.309
Al      0.180     -2.529      2.276
N       1.687      0.716      3.942
Al      1.378     -1.019      3.762
Al     -1.598     -0.723      3.748
N      -0.250     -1.859      3.927


(BeS)4 clusters by shape (±0.017 eV)

shape	neighbours per atom	length × width × height (Å)	energy above the lowest (eV)
flat sheet	2.5	5.3 × 3.0 × 0.1	1.33
flat ring	2.0	3.8 × 3.8 × 0.0	0.50
cube	3.0	2.4 × 2.4 × 2.4	0.00

Lowest (Å):
Be (0.23, 0.22, 0.26); S (-0.13, -0.12, 2.23); S (-0.15, 2.18, -0.13); Be (0.23, 1.84, 1.84); S (2.19, -0.14, -0.12); Be (1.84, 0.24, 1.85); Be (1.82, 1.83, 0.23); S (2.20, 2.21, 2.19)


(CaS)12 clusters by shape (±1.7 kJ/mol)

| shape | neighbours per atom | length × width × height (Å) | energy above the lowest of the shapes tried (kJ/mol) |
| --- | --- | --- | --- |
| stack of 4 rings of 6 atoms | 3.5 | 8.2 × 5.7 × 4.9 | 118 |
| stack of 3 rings of 8 atoms | 3.3 | 6.7 × 6.6 × 5.5 | 289 |
| block of 2 × 2 × 6 atoms | 3.7 | 13.5 × 2.9 × 2.9 | 112 |
| block of 2 × 3 × 4 atoms | 3.8 | 8.5 × 5.6 × 3.0 | 0 |
| stack of 2 rings of 12 atoms | 3.0 | 9.9 × 9.9 × 2.9 | 620 |
| hollow cage | 3.0 | 7.7 × 7.5 × 7.1 | 376 |

Lowest (Å):
Ca (0.25, 0.23, 0.32); S (-0.04, 0.03, 2.94); Ca (0.14, 0.14, 5.67); S (0.03, 0.14, 8.36); S (-0.06, 2.85, 0.09); Ca (0.04, 2.85, 2.90); S (-0.03, 2.85, 5.62); Ca (0.10, 2.85, 8.34); Ca (0.25, 5.47, 0.31); S (-0.05, 5.67, 2.93); Ca (0.14, 5.56, 5.66); S (0.02, 5.57, 8.36); S (2.84, 0.13, 0.20); Ca (2.73, 0.14, 2.90); S (2.91, 0.03, 5.62); Ca (2.62, 0.24, 8.24); Ca (2.76, 2.85, 0.21); S (2.90, 2.85, 2.94); Ca (2.82, 2.85, 5.66); S (2.93, 2.86, 8.47); S (2.84, 5.57, 0.20); Ca (2.72, 5.56, 2.89); S (2.91, 5.68, 5.62); Ca (2.61, 5.48, 8.24)